A relaxed molecule: calculated positions (Å); atoms in the order of the SMILES, hydrogens last

**C=C[C@H](Oc1ccccc1)S/C=C/CC(C)=O**

atom x y z
C1 -4.208 1.931 -1.981
C2 -3.932 1.185 -0.915
C3 -2.550 0.904 -0.423
O4 -1.630 1.668 -1.170
C5 -0.313 1.544 -0.779
C6 0.586 0.995 -1.681
C7 1.920 0.857 -1.315
C8 2.347 1.252 -0.052
C9 1.439 1.816 0.839
C10 0.107 1.976 0.474
S11 -2.266 -0.899 -0.545
C12 -1.100 -1.126 0.746
C13 -0.092 -1.998 0.675
C14 0.830 -2.260 1.830
C15 2.267 -1.844 1.556
C16 2.901 -2.362 0.292
O17 2.868 -1.135 2.331
H18 -5.231 2.093 -2.286
H19 -3.421 2.393 -2.557
H20 -4.721 0.717 -0.341
H21 -2.471 1.143 0.642
H22 0.225 0.672 -2.647
H23 2.624 0.431 -2.016
H24 3.378 1.119 0.244
H25 1.769 2.128 1.819
H26 -0.601 2.428 1.154
H27 -1.279 -0.562 1.656
H28 0.076 -2.540 -0.248
H29 0.846 -3.333 2.051
H30 0.497 -1.735 2.722
H31 2.748 -3.439 0.200
H32 2.424 -1.887 -0.566
H33 3.961 -2.131 0.292

Bonds of each atom but hydrogen, with their lengths:
C1: C2 1.330, H18 1.080, H19 1.079
C2: C1 1.330, C3 1.494, H20 1.082
C3: C2 1.494, O4 1.410, S11 1.829, H21 1.094
O4: C3 1.410, C5 1.379
C5: O4 1.379, C6 1.387, C10 1.390
C6: C5 1.387, C7 1.390, H22 1.081
C7: C6 1.390, C8 1.391, H23 1.081
C8: C7 1.391, C9 1.392, H24 1.081
C9: C8 1.392, C10 1.390, H25 1.080
C10: C5 1.390, C9 1.390, H26 1.081
S11: C3 1.829, C12 1.754
C12: S11 1.754, C13 1.335, H27 1.085
C13: C12 1.335, C14 1.501, H28 1.083
C14: C13 1.501, C15 1.521, H29 1.096, H30 1.087
C15: C14 1.521, C16 1.506, O17 1.210
C16: C15 1.506, H31 1.092, H32 1.091, H33 1.085
O17: C15 1.210

Double bonds: C1=C2, C12=C13, C15=O17
Aromatic bonds: C5:C6, C5:C10, C6:C7, C7:C8, C8:C9, C9:C10

Angles: C1–C2–C3 124°, C2–C3–O4 109°, C2–C3–S11 108°, O4–C3–S11 113°, C3–O4–C5 115°, O4–C5–C6 118°, O4–C5–C10 121°, C6–C5–C10 121°, C5–C6–C7 119°, C6–C7–C8 120°, C7–C8–C9 120°, C8–C9–C10 120°, C5–C10–C9 119°, C3–S11–C12 100°, S11–C12–C13 123°, C12–C13–C14 122°, C13–C14–C15 113°, C14–C15–C16 117°, C14–C15–O17 121°, C16–C15–O17 122°